# Computed geometry (isolated molecules, Å, at the energy minimum)

27
C11H8N6O2
C 1.129 2.616 -0.358
H -1.421 4.728 0.290
N -1.378 -3.006 -1.187
N -2.244 -4.202 0.496
H 4.111 1.383 1.470
N -2.116 -4.885 -0.634
O 3.235 1.157 1.149
C 2.466 -0.054 -0.544
C 0.459 1.418 -0.024
C -1.019 -0.870 0.568
O -1.749 -1.993 0.942
H 0.771 -1.975 0.085
C -1.626 0.344 0.692
H 0.934 4.741 -0.499
H -2.655 0.430 1.007
H -2.389 -5.849 -0.717
N -1.548 2.706 0.503
C -0.893 1.516 0.390
C -0.882 3.794 0.192
C 0.325 -0.994 0.168
N 3.525 0.397 0.013
C -1.772 -3.029 0.103
H 2.157 2.582 -0.689
H 2.666 -0.674 -1.409
N -1.607 -4.217 -1.642
C 1.062 0.130 -0.111
C 0.458 3.804 -0.252
SMILES: O/N=C\c1cc(Oc2nn[nH]n2)cc2ncccc12

35
C13H18N2OS
H -1.597 -1.031 -3.794
H 0.502 -3.008 0.637
H -1.619 -1.941 1.323
S -0.212 -1.447 -1.378
C 0.165 3.729 -2.426
H 0.552 1.466 -1.017
C -0.481 0.031 -2.276
H 0.052 -3.436 2.855
C 1.197 -2.171 0.757
C 0.575 -0.900 0.167
H -2.255 -0.516 2.103
C -0.015 1.289 -1.916
N -0.984 2.279 -3.893
H 1.669 5.328 -0.440
H -0.089 4.527 -3.116
H 1.384 -0.224 -0.110
C -0.728 -1.474 3.247
C -1.208 -0.076 -3.469
H 1.941 -1.070 2.474
H -1.980 0.995 -5.153
C -0.407 -0.164 1.082
H 2.073 -2.417 0.157
N 0.840 3.944 -1.365
H 0.169 0.468 1.764
C 0.432 -2.461 3.175
C -1.423 1.060 -4.227
H 0.827 -2.601 4.183
C -1.332 -1.061 1.906
H -0.999 0.517 0.470
H -1.510 -1.909 3.873
C -0.294 2.373 -2.752
O 1.168 5.296 -1.258
C 1.574 -2.073 2.238
H 2.408 -2.753 2.420
H -0.394 -0.567 3.760
SMILES: O/N=C/c1cc(SC2CCCCCC2)ccn1

18
C7H5BrFNO2S
C -0.632 -0.060 0.694
Br 2.974 3.861 -0.748
H -0.793 -3.248 -0.737
C -1.129 -2.495 -0.031
S 2.208 1.021 -1.715
O -2.532 -4.036 0.652
H -3.215 -4.096 1.324
C 1.579 2.553 -0.923
F 1.789 2.154 1.453
O 0.488 -1.043 -1.012
C 0.312 0.864 0.153
C -0.492 -1.200 -0.043
H 0.165 2.990 0.654
H 0.840 2.982 -1.594
C 0.882 2.209 0.409
C 0.945 0.203 -0.849
H -1.322 0.072 1.507
N -2.066 -2.731 0.807
SMILES: O/N=C/c1cc2c(o1)S[C@H](Br)[C@@H]2F

18
C7H5BrFNO2S
H 2.454 -2.318 -2.115
C 2.121 -1.359 -1.736
H 0.231 -0.886 -2.704
H -3.790 2.043 1.556
O -2.953 1.629 1.331
S 2.750 -1.116 -0.047
C -0.432 0.692 1.232
C -0.984 1.444 2.328
C 0.226 -0.447 -0.567
Br 2.840 -0.010 -2.945
H -1.865 0.393 -0.371
C -0.877 0.240 0.018
C 1.236 -0.358 0.333
H -0.333 1.640 3.169
F 0.071 -2.558 -1.615
O 0.896 0.319 1.430
N -2.169 1.922 2.449
C 0.577 -1.267 -1.746
SMILES: O/N=C\c1cc2c(o1)S[C@H](Br)[C@H]2F